## Binding of pairs of molecules (calculated, gas phase, best geometry found, against the relaxed molecules far apart, from a machine-learned potential, ±0.4 kJ/mol)

pair: interaction energy (kJ/mol)
COC/N=C/Cl with c1cc[nH]c1 (pyrrole): -22
CC#C[C@@H]1CO1 with CC(=O)O (acetic acid): -41
O=NCCF with COC=O (methyl formate): -21
NC(=S)NC=O with C=C (ethylene): -20